## Proton affinities, calculated (gas phase, 298.15 K, ±0.6 kcal/mol)

### CC(C)(C)CC(C=O)Oc1ccccc1

ion formed	atom	proton affinity (kcal/mol)
CC(C)(C)CC(C=[OH+])Oc1ccccc1	O	197.5
CC(C)(C)CC(C=O)[OH+]c1ccccc1	O	197.5

### O=C(OCCO)OCOc1ccccc1

ion formed	atom	proton affinity (kcal/mol)
OCCOC(=[OH+])OCOc1ccccc1	O	209.5
O=C(OCCO)OC[OH+]c1ccccc1	O	199.5
O=C(OCOc1ccccc1)[OH+]CCO	O	187.8